Bonds broken and formed (calculated, gas phase, 298.15 K, bond dissociation enthalpies in kcal/mol, ±0.5 kcal/mol):

CC(C)c1nc(C=O)cs1 + Br → CBr + CCc1nc(C=O)cs1
Broken: C-C in CC(C)c1nc(C=O)cs1 75.9, Br-H in Br 87.2
Formed: C-Br in CBr 70.2, C-H in CCc1nc(C=O)cs1 86.2
ΔH = 163.1 - 156.4 = 6.7 kcal/mol